Vibrations of N#Cc1nc(Br)c[nH]1, C4H2BrN3, computed (gas phase, harmonic)

Harmonic vibrations (cm^-1): 120, 127, 247, 273, 342, 467, 560, 569, 614, 649, 710, 775, 965, 1013, 1113, 1199, 1264, 1368, 1455, 1493, 1561, 2293, 3297, 3659
Zero-point energy: 1.620 eV
Entropy at 298.15 K (vibrations below 60 cm^-1 counted as 60): 355.3 J/(mol K)
Rotational constants (GHz): 5.640, 0.632, 0.569